**Calculated bonds broken and formed (gas phase, 298.15 K, bond dissociation enthalpies in kcal/mol, ±0.5 kcal/mol)**

C=Cc1cccc(COC)c1 + hydrogen fluoride, F → C=Cc1cccc(F)c1 + dimethyl ether, COC
Broken: C-C in C=Cc1cccc(COC)c1 99.0, F-H in hydrogen fluoride, F 136.3
Formed: C-F in C=Cc1cccc(F)c1 126.4, C-H in dimethyl ether, COC 96.1
ΔH = 235.3 - 222.5 = 12.8 kcal/mol